## Computed tautomeric equilibria (isolated molecules, 298.15 K, machine-learned potential, ±0.4 kcal/mol)

| tautomer A | tautomer B | ΔH (A to B) (kcal/mol) | ΔG (A to B) (kcal/mol) | B at equilibrium (%) |
| --- | --- | --- | --- | --- |
| C=CC=C(C(=N)O)C(=O)S(C)(=O)=O | C=CC=C(C(N)=O)C(=O)S(C)(=O)=O | -18.3 | -18.6 | >99 |
| C#CN=C(O)O | C#CNC(=O)O | -10.4 | -11.0 | >99 |